Bond strengths (computed, gas phase, 298.15 K, machine-learned potential, ±0.02 eV):

CCNC(=O)c1cccc(C(C)(C)C)c1

| bond | radicals formed | bond dissociation enthalpy (eV) |
| --- | --- | --- |
| C-H | CCNC(=O)c1c[c]cc(C(C)(C)C)c1 + hydrogen atom, [H] | 4.876 |
| C-H | CCNC(=O)c1cc[c]c(C(C)(C)C)c1 + hydrogen atom, [H] | 4.835 |
| C-H | CCNC(=O)c1[c]ccc(C(C)(C)C)c1 + hydrogen atom, [H] | 4.809 |
| C-H | CCNC(=O)c1[c]c(C(C)(C)C)ccc1 + hydrogen atom, [H] | 4.743 |
| N-H | CC[N]C(=O)c1cccc(C(C)(C)C)c1 + hydrogen atom, [H] | 4.603 |
| C-H | [CH2]CNC(=O)c1cccc(C(C)(C)C)c1 + hydrogen atom, [H] | 4.441 |
| C-H | [CH2]C(C)(C)c1cccc(C(=O)NCC)c1 + hydrogen atom, [H] | 4.434 |
| C-C | CCN[C]=O + CC(C)(C)c1c[c]ccc1 | 4.388 |
| C-C | CCNC(=O)c1c[c]ccc1 + tert-butyl radical, C[C](C)C | 4.285 |
| C-N | CC[NH] + CC(C)(C)c1cccc([C]=O)c1 | 4.167 |
| C-N | ethyl radical, [CH2]C + CC(C)(C)c1cccc(C([NH])=O)c1 | 4.080 |
| C-H | C[CH]NC(=O)c1cccc(C(C)(C)C)c1 + hydrogen atom, [H] | 4.007 |
| C-C | methyl radical, [CH3] + [CH2]NC(=O)c1cccc(C(C)(C)C)c1 | 3.607 |
| C-C | CCNC(=O)c1cccc([C](C)C)c1 + methyl radical, [CH3] | 3.298 |

O=Cc1ccc2ccc(C(=O)O)cc2n1

| bond | radicals formed | bond dissociation enthalpy (eV) |
| --- | --- | --- |
| C-H | O=Cc1ccc2ccc(C(=O)O)[c]c2n1 + hydrogen atom, [H] | 5.041 |
| C-H | O=Cc1[c]cc2ccc(C(=O)O)cc2n1 + hydrogen atom, [H] | 5.005 |
| C-H | O=Cc1ccc2c[c]c(C(=O)O)cc2n1 + hydrogen atom, [H] | 4.976 |
| C-H | O=Cc1ccc2[c]cc(C(=O)O)cc2n1 + hydrogen atom, [H] | 4.920 |
| C-H | O=Cc1c[c]c2ccc(C(=O)O)cc2n1 + hydrogen atom, [H] | 4.893 |
| O-H | [O]C(=O)c1ccc2ccc(C=O)nc2c1 + hydrogen atom, [H] | 4.780 |
| C-O | O=[C]c1ccc2ccc(C=O)nc2c1 + hydroxyl radical, [OH] | 4.760 |
| C-C | O=Cc1ccc2cc[c]cc2n1 + O=[C]O | 4.616 |
| C-H | O=[C]c1ccc2ccc(C(=O)O)cc2n1 + hydrogen atom, [H] | 4.061 |
| C-C | formyl radical, [CH]=O + O=C(O)c1ccc2cc[c]nc2c1 | 4.037 |

Clc1ccc(Br)nc1

| bond | radicals formed | bond dissociation enthalpy (eV) |
| --- | --- | --- |
| C-H | Clc1c[c]c(Br)nc1 + hydrogen atom, [H] | 4.956 |
| C-H | Clc1[c]cc(Br)nc1 + hydrogen atom, [H] | 4.956 |
| C-H | Clc1[c]nc(Br)cc1 + hydrogen atom, [H] | 4.754 |
| C-Cl | chlorine atom, [Cl] + Brc1cc[c]cn1 | 4.191 |
| C-Br | Clc1cc[c]nc1 + bromine atom, [Br] | 3.368 |

nitrobenzene, O=[N+]([O-])c1ccccc1

| bond | radicals formed | bond dissociation enthalpy (eV) |
| --- | --- | --- |
| C-H | O=[N+]([O-])c1[c]cccc1 + hydrogen atom, [H] | 5.011 |
| C-H | O=[N+]([O-])c1c[c]ccc1 + hydrogen atom, [H] | 4.923 |
| C-H | O=[N+]([O-])c1cc[c]cc1 + hydrogen atom, [H] | 4.916 |
| C-N | O=[N+][O-] + phenyl radical, [c]1ccccc1 | 3.189 |